**Computed electron affinities of radicals (isolated molecules, 298.15 K, machine-learned potential, ±0.5 kcal/mol)**

| radical | anion | electron affinity (kcal/mol) |
| --- | --- | --- |
| [NH]C(=O)CNC(=O)CCO | [NH-]C(=O)CNC(=O)CCO | 83.3 |
| NC(=O)[CH]NC(=O)CCO | NC(=O)[CH-]NC(=O)CCO | 41.7 |
| NC(=O)C[N]C(=O)CCO | NC(=O)C[N-]C(=O)CCO | 84.1 |
| NC(=O)CNC(=O)[CH]CO | NC(=O)CNC(=O)[CH-]CO | 52.5 |
| NC(=O)CNC(=O)CC[O] | NC(=O)CNC(=O)CC[O-] | 80.2 |